**Computed reaction enthalpies from bond strengths (isolated molecules, 298.15 K, bond dissociation enthalpies in kJ/mol, ±2 kJ/mol)**

C=C[N+](=O)[O-] + chlorine, ClCl → O=[N+]([O-])C=CCl + hydrogen chloride, Cl: ΔH -108 kJ/mol
  broken: C-H in C=C[N+](=O)[O-] 477, Cl-Cl in chlorine, ClCl 242
  formed: C-Cl in O=[N+]([O-])C=CCl 396, H-Cl in hydrogen chloride, Cl 431

C=Cc1ccncc1 + bromine, BrBr → hydrogen bromide, Br + C=C(Br)c1ccncc1: ΔH -42 kJ/mol
  broken: H-C in C=Cc1ccncc1 434, Br-Br in bromine, BrBr 192
  formed: H-Br in hydrogen bromide, Br 365, C-Br in C=C(Br)c1ccncc1 303

CC#CC=CC(C)(C)C + hydrogen chloride, Cl → chloromethane, CCl + C#CC=CC(C)(C)C: ΔH 49 kJ/mol
  broken: C-C in CC#CC=CC(C)(C)C 511, Cl-H in hydrogen chloride, Cl 431
  formed: C-Cl in chloromethane, CCl 350, C-H in C#CC=CC(C)(C)C 543

CC#CC=CC(C)=O + hydrogen peroxide, OO → water, O + CC#CC=C(O)C(C)=O: ΔH -303 kJ/mol
  broken: H-C in CC#CC=CC(C)=O 470, O-O in hydrogen peroxide, OO 210
  formed: H-O in water, O 496, C-O in CC#CC=C(O)C(C)=O 487